Conformers, computed (isolated molecules, atoms numbered as in the SMILES, hydrogens last, from a machine-learned potential, ±0.1 kcal/mol)

CCCC(=O)/N=C/F:

conformer,shape,relative energy (kcal/mol)
1,C1-C2-C3-C4 -70°; C2-C3-C4-O5 -13°; C3-C4-N6-C7 -134°,0.00
2,C1-C2-C3-C4 -179°; C2-C3-C4-O5 6°; C3-C4-N6-C7 136°,0.06
3,C1-C2-C3-C4 -71°; C2-C3-C4-O5 -9°; C3-C4-N6-C7 131°,0.13
4,C1-C2-C3-C4 58°; C2-C3-C4-O5 -117°; C3-C4-N6-C7 135°,0.60
5,C1-C2-C3-C4 -178°; C2-C3-C4-O5 -98°; C3-C4-N6-C7 137°,0.68

CCCC(=O)/N=C\F:

conformer,shape,relative energy (kcal/mol)
1,C1-C2-C3-C4 -70°; C2-C3-C4-O5 -13°; C3-C4-N6-C7 -95°,0.00
2,C1-C2-C3-C4 72°; C2-C3-C4-O5 9°; C3-C4-N6-C7 -93°,0.00
3,C1-C2-C3-C4 -179°; C2-C3-C4-O5 -4°; C3-C4-N6-C7 -95°,0.07
4,C1-C2-C3-C4 65°; C2-C3-C4-O5 -109°; C3-C4-N6-C7 -102°,0.53
5,C1-C2-C3-C4 60°; C2-C3-C4-O5 -120°; C3-C4-N6-C7 94°,0.73

CC(=O)c1ccc(C(N)=O)cc1C(F)(F)F:

conformer,shape,relative energy (kcal/mol)
1,C1-C2-C4-C5 128°; C6-C7-C8-N9 161°; C7-C8-N9-H22 -21°; C11-C12-C13-F14 18°,0.00
2,C1-C2-C4-C5 130°; C6-C7-C8-N9 -19°; C7-C8-N9-H22 -173°; C11-C12-C13-F14 17°,0.17
3,C1-C2-C4-C5 -66°; C6-C7-C8-N9 -21°; C7-C8-N9-H22 -172°; C11-C12-C13-F14 -99°,0.53

CO[P@](C)(=O)OCC(F)(F)F:

conformer,shape,relative energy (kcal/mol)
1,C1-O2-P3-C4 177°; O2-P3-O6-C7 143°; P3-O6-C7-C8 106°; O6-C7-C8-F9 180°,0.00
2,C1-O2-P3-C4 175°; O2-P3-O6-C7 134°; P3-O6-C7-C8 -122°; O6-C7-C8-F9 -59°,0.18
3,C1-O2-P3-C4 98°; O2-P3-O6-C7 78°; P3-O6-C7-C8 170°; O6-C7-C8-F9 -61°,1.47
4,C1-O2-P3-C4 91°; O2-P3-O6-C7 121°; P3-O6-C7-C8 113°; O6-C7-C8-F9 62°,1.90

CNc1cc2c(C)c3nnccc3cc2c(C(F)F)n1:

conformer,shape,relative energy (kcal/mol)
1,C1-N2-C3-C4 12°; C15-C16-C17-F18 59°,0.00
2,C1-N2-C3-C4 -164°; C15-C16-C17-F18 60°,2.10
3,C1-N2-C3-C4 10°; C15-C16-C17-F18 -176°,2.97
4,C1-N2-C3-C4 166°; C15-C16-C17-F18 -66°,4.95

Clc1cnc(CC[C@H]2CC[C@@H]3SCCOC[C@H]23)[nH]1:

conformer,shape,relative energy (kcal/mol)
1,N4-C5-C6-C7 120°; C5-C6-C7-C8 -60°; C6-C7-C8-C9 175°,0.00
2,N4-C5-C6-C7 13°; C5-C6-C7-C8 179°; C6-C7-C8-C9 64°,0.26
3,N4-C5-C6-C7 98°; C5-C6-C7-C8 179°; C6-C7-C8-C9 63°,0.28
4,N4-C5-C6-C7 103°; C5-C6-C7-C8 -57°; C6-C7-C8-C9 -44°,0.31
5,N4-C5-C6-C7 115°; C5-C6-C7-C8 -62°; C6-C7-C8-C9 173°,0.87